Calculated positions (Å), relaxed molecules. Atoms in the order of the SMILES, hydrogens last

**CC(=O)/C=C/C=C/CCO**

atom x y z
C1 2.188 2.605 -2.075
C2 2.086 1.245 -2.721
O3 2.560 1.038 -3.825
C4 1.404 0.155 -2.001
C5 0.838 0.277 -0.788
C6 0.166 -0.808 -0.105
C7 -0.401 -0.675 1.102
C8 -1.114 -1.773 1.821
C9 -2.555 -1.414 2.137
O10 -2.535 -0.292 3.009
H11 1.196 3.008 -1.873
H12 2.719 2.541 -1.126
H13 2.720 3.269 -2.747
H14 1.378 -0.791 -2.530
H15 0.869 1.229 -0.270
H16 0.134 -1.767 -0.614
H17 -0.365 0.287 1.601
H18 -0.610 -1.988 2.766
H19 -1.099 -2.684 1.221
H20 -3.090 -1.175 1.215
H21 -3.049 -2.264 2.615
H22 -3.437 -0.026 3.186

Bonds of each atom but hydrogen, with their lengths:
C1: C2 1.509, H11 1.090, H12 1.089, H13 1.084
C2: C1 1.509, O3 1.219, C4 1.474
O3: C2 1.219
C4: C2 1.474, C5 1.344, H14 1.084
C5: C4 1.344, C6 1.448, H15 1.084
C6: C5 1.448, C7 1.340, H16 1.086
C7: C6 1.340, C8 1.494, H17 1.084
C8: C7 1.494, C9 1.518, H18 1.092, H19 1.091
C9: C8 1.518, O10 1.421, H20 1.092, H21 1.093
O10: C9 1.421, H22 0.957

Double bonds: C2=O3, C4=C5, C6=C7

Angles: C1–C2–O3 121°, C1–C2–C4 119°, O3–C2–C4 120°, C2–C4–C5 125°, C4–C5–C6 124°, C5–C6–C7 123°, C6–C7–C8 124°, C7–C8–C9 112°, C8–C9–O10 108°

**C=C(C)[C@H]1CC[C@H](C(C)C)C1=O**

atom x y z
C1 0.031 3.642 -0.538
C2 0.755 2.546 -0.778
C3 1.818 2.521 -1.837
C4 0.577 1.275 0.006
C5 -0.343 1.285 1.225
C6 -0.603 -0.200 1.490
C7 -0.837 -0.771 0.091
C8 -0.652 -2.272 -0.128
C9 -1.687 -3.064 0.660
C10 0.760 -2.741 0.207
C11 0.060 0.078 -0.804
O12 0.318 -0.175 -1.956
H13 -0.724 3.682 0.233
H14 0.192 4.540 -1.118
H15 1.598 1.759 -2.582
H16 2.785 2.268 -1.395
H17 1.905 3.490 -2.323
H18 1.572 0.946 0.340
H19 0.093 1.808 2.074
H20 -1.285 1.775 0.973
H21 0.281 -0.652 1.943
H22 -1.443 -0.368 2.162
H23 -1.858 -0.507 -0.213
H24 -0.814 -2.444 -1.195
H25 -2.701 -2.759 0.400
H26 -1.594 -4.132 0.459
H27 -1.556 -2.918 1.734
H28 0.879 -3.790 -0.060
H29 0.968 -2.650 1.274
H30 1.511 -2.172 -0.342

Bonds of each atom but hydrogen, with their lengths:
C1: C2 1.335, H13 1.080, H14 1.081
C2: C1 1.335, C3 1.501, C4 1.504
C3: C2 1.501, H15 1.088, H16 1.093, H17 1.088
C4: C2 1.504, C5 1.527, C11 1.535, H18 1.100
C5: C4 1.527, C6 1.531, H19 1.088, H20 1.091
C6: C5 1.531, C7 1.529, H21 1.091, H22 1.089
C7: C6 1.529, C8 1.528, C11 1.525, H23 1.098
C8: C7 1.528, C9 1.523, C10 1.525, H24 1.093
C9: C8 1.523, H25 1.090, H26 1.091, H27 1.092
C10: C8 1.525, H28 1.089, H29 1.091, H30 1.090
C11: C4 1.535, C7 1.525, O12 1.207
O12: C11 1.207

Double bonds: C1=C2, C11=O12

Angles: C1–C2–C3 122°, C1–C2–C4 122°, C3–C2–C4 116°, C2–C4–C5 119°, C2–C4–C11 115°, C5–C4–C11 103°, C4–C5–C6 104°, C5–C6–C7 103°, C6–C7–C8 119°, C6–C7–C11 104°, C8–C7–C11 113°, C7–C8–C9 111°, C7–C8–C10 112°, C9–C8–C10 111°, C4–C11–C7 109°, C4–C11–O12 127°, C7–C11–O12 125°

**CC(C)(C)COS(C)(=O)=O**

atom x y z
C1 1.635 0.701 1.015
C2 1.075 -0.613 0.477
C3 1.473 -1.761 1.401
C4 1.602 -0.876 -0.931
C5 -0.443 -0.568 0.466
O6 -0.868 0.511 -0.406
S7 -2.432 0.698 -0.520
C8 -2.417 2.057 -1.627
O9 -2.997 -0.442 -1.163
O10 -2.951 1.109 0.743
H11 1.351 1.538 0.379
H12 2.723 0.656 1.054
H13 1.266 0.897 2.022
H14 2.559 -1.841 1.450
H15 1.101 -1.599 2.414
H16 1.081 -2.713 1.041
H17 2.691 -0.949 -0.915
H18 1.326 -0.072 -1.610
H19 1.205 -1.811 -1.327
H20 -0.860 -1.500 0.083
H21 -0.836 -0.374 1.464
H22 -1.901 2.887 -1.155
H23 -1.928 1.754 -2.547
H24 -3.459 2.308 -1.811

Bonds of each atom but hydrogen, with their lengths:
C1: C2 1.526, H11 1.089, H12 1.090, H13 1.090
C2: C1 1.526, C3 1.526, C4 1.526, C5 1.519
C3: C2 1.526, H14 1.090, H15 1.091, H16 1.091
C4: C2 1.526, H17 1.092, H18 1.088, H19 1.090
C5: C2 1.519, O6 1.451, H20 1.091, H21 1.090
O6: C5 1.451, S7 1.579
S7: O6 1.579, C8 1.753, O9 1.426, O10 1.426
C8: S7 1.753, H22 1.085, H23 1.085, H24 1.087
O9: S7 1.426
O10: S7 1.426

Double bonds: S7=O9, S7=O10

Angles: C1–C2–C3 110°, C1–C2–C4 110°, C1–C2–C5 110°, C3–C2–C4 110°, C3–C2–C5 107°, C4–C2–C5 110°, C2–C5–O6 109°, C5–O6–S7 115°, O6–S7–C8 97°, O6–S7–O9 109°, O6–S7–O10 109°, C8–S7–O9 110°, C8–S7–O10 110°, O9–S7–O10 119°

**CC(=O)NC[C@](N)(O)S**

atom x y z
C1 -0.639 -1.868 -2.320
C2 -0.247 -1.439 -0.934
O3 -0.635 -2.034 0.067
N4 0.544 -0.345 -0.848
C5 0.967 0.194 0.423
C6 -0.082 1.067 1.115
N7 0.506 1.572 2.327
O8 -1.282 0.366 1.316
S9 -0.558 2.492 0.062
H10 -0.654 -2.954 -2.354
H11 -1.649 -1.510 -2.517
H12 0.030 -1.482 -3.085
H13 0.693 0.207 -1.673
H14 1.865 0.786 0.274
H15 1.205 -0.643 1.082
H16 0.671 0.793 2.956
H17 -0.160 2.184 2.782
H18 -1.152 -0.566 1.068
H19 0.576 3.177 0.258

Bonds of each atom but hydrogen, with their lengths:
C1: C2 1.503, H10 1.087, H11 1.090, H12 1.087
C2: C1 1.503, O3 1.227, N4 1.353
O3: C2 1.227
N4: C2 1.353, C5 1.444, H13 1.004
C5: N4 1.444, C6 1.530, H14 1.086, H15 1.092
C6: C5 1.530, N7 1.439, O8 1.404, S9 1.835
N7: C6 1.439, H16 1.015, H17 1.012
O8: C6 1.404, H18 0.973
S9: C6 1.835, H19 1.339

Double bond: C2=O3

Angles: C1–C2–O3 122°, C1–C2–N4 116°, O3–C2–N4 122°, C2–N4–C5 122°, N4–C5–C6 114°, C5–C6–N7 108°, C5–C6–O8 111°, C5–C6–S9 111°, N7–C6–O8 114°, N7–C6–S9 108°, O8–C6–S9 104°

**COC[C@H](O)C(=O)CC1CC1**

atom x y z
C1 0.061 2.917 1.009
O2 0.252 1.600 0.539
C3 0.936 1.590 -0.693
C4 1.187 0.154 -1.149
O5 2.116 0.194 -2.199
C6 -0.089 -0.534 -1.623
O7 -0.187 -0.807 -2.804
C8 -1.161 -0.887 -0.628
C9 -0.713 -2.009 0.281
C10 -1.393 -2.177 1.609
C11 0.028 -1.689 1.549
H12 -0.549 3.498 0.313
H13 1.020 3.425 1.146
H14 -0.449 2.848 1.965
H15 1.914 2.072 -0.596
H16 0.369 2.131 -1.461
H17 1.592 -0.410 -0.303
H18 1.644 -0.155 -2.968
H19 -1.384 -0.011 -0.020
H20 -2.047 -1.177 -1.192
H21 -0.430 -2.923 -0.227
H22 -2.158 -1.459 1.865
H23 -1.571 -3.180 1.964
H24 0.808 -2.365 1.866
H25 0.207 -0.645 1.758

Bonds of each atom but hydrogen, with their lengths:
C1: O2 1.411, H12 1.093, H13 1.094, H14 1.086
O2: C1 1.411, C3 1.409
C3: O2 1.409, C4 1.527, H15 1.095, H16 1.097
C4: C3 1.527, O5 1.403, C6 1.525, H17 1.094
O5: C4 1.403, H18 0.967
C6: C4 1.525, O7 1.216, C8 1.505
O7: C6 1.216
C8: C6 1.505, C9 1.512, H19 1.089, H20 1.090
C9: C8 1.512, C10 1.501, C11 1.503, H21 1.083
C10: C9 1.501, C11 1.504, H22 1.080, H23 1.079
C11: C9 1.503, C10 1.504, H24 1.080, H25 1.080

Double bond: C6=O7

Angles: C1–O2–C3 111°, O2–C3–C4 110°, C3–C4–O5 108°, C3–C4–C6 112°, O5–C4–C6 110°, C4–C6–O7 118°, C4–C6–C8 120°, O7–C6–C8 122°, C6–C8–C9 111°, C8–C9–C10 119°, C8–C9–C11 120°, C10–C9–C11 60°, C9–C10–C11 60°, C9–C11–C10 60°

**O=[N+]([O-])c1ccc(COCOCCF)cc1**

atom x y z
O1 -4.429 1.630 -2.798
N2 -3.325 2.148 -2.874
O3 -2.991 2.954 -3.729
C4 -2.326 1.776 -1.864
C5 -1.064 2.348 -1.931
C6 -0.128 1.994 -0.972
C7 -0.449 1.079 0.033
C8 0.575 0.719 1.080
O9 1.847 0.410 0.519
C10 1.835 -0.755 -0.261
O11 1.439 -1.886 0.457
C12 2.352 -2.246 1.479
C13 1.638 -3.140 2.448
F14 0.705 -2.402 3.163
C15 -1.721 0.514 0.064
C16 -2.676 0.863 -0.884
H17 -0.837 3.051 -2.716
H18 0.866 2.419 -1.002
H19 0.757 1.571 1.733
H20 0.215 -0.112 1.688
H21 2.857 -0.854 -0.636
H22 1.127 -0.675 -1.087
H23 3.207 -2.781 1.052
H24 2.714 -1.358 2.000
H25 1.104 -3.932 1.926
H26 2.340 -3.570 3.161
H27 -1.965 -0.209 0.831
H28 -3.667 0.437 -0.878

Bonds of each atom but hydrogen, with their lengths:
O1: N2 1.222
N2: O1 1.222, O3 1.222, C4 1.468
O3: N2 1.222
C4: N2 1.468, C5 1.387, C16 1.384
C5: C4 1.387, C6 1.386, H17 1.078
C6: C5 1.386, C7 1.397, H18 1.081
C7: C6 1.397, C8 1.508, C15 1.392
C8: C7 1.508, O9 1.424, H19 1.089, H20 1.091
O9: C8 1.424, C10 1.402
C10: O9 1.402, O11 1.397, H21 1.093, H22 1.091
O11: C10 1.397, C12 1.417
C12: O11 1.417, C13 1.499, H23 1.095, H24 1.091
C13: C12 1.499, F14 1.388, H25 1.089, H26 1.089
F14: C13 1.388
C15: C7 1.392, C16 1.390, H27 1.082
C16: C4 1.384, C15 1.390, H28 1.079

Double bond: O1=N2
Aromatic bonds: C4:C5, C4:C16, C5:C6, C6:C7, C7:C15, C15:C16

Angles: O1–N2–O3 125°, O1–N2–C4 118°, O3–N2–C4 118°, N2–C4–C5 119°, N2–C4–C16 119°, C5–C4–C16 122°, C4–C5–C6 118°, C5–C6–C7 121°, C6–C7–C8 120°, C6–C7–C15 119°, C8–C7–C15 121°, C7–C8–O9 113°, C8–O9–C10 113°, O9–C10–O11 113°, C10–O11–C12 113°, O11–C12–C13 108°, C12–C13–F14 110°, C7–C15–C16 121°, C4–C16–C15 118°